# Heats of reaction (computed, gas phase, 298.15 K, ±3 to 5 kJ/mol)

{"reaction": "CP(CC(=O)c1cncnn1)OB(O)c1c[nH]nc1NO + nitric acid (O[N+](=O)[O-]) = CP(CC(=O)c1nncnc1[N+](=O)[O-])OB(O)c1c[nH]nc1NO + water (O)", "type": "nitration of the aromatic ring with nitric acid", "heat_of_reaction_kj_per_mol": -90, "gibbs_energy_of_reaction_kj_per_mol": -82, "log10_k": 14.4}
{"reaction": "CP(CC(=O)c1cncnn1)OB(O)c1c[nH]nc1NO + methylamine (CN) = CN=C(CP(C)OB(O)c1c[nH]nc1NO)c1cncnn1 + water (O)", "type": "imine formation with methylamine", "heat_of_reaction_kj_per_mol": -12, "gibbs_energy_of_reaction_kj_per_mol": -10, "log10_k": 1.7}
{"reaction": "CP(CC(=O)c1cncnn1)OB(O)c1c[nH]nc1NO + chlorine (ClCl) = O=C(CP(CCl)OB(O)c1c[nH]nc1NO)c1cncnn1 + hydrogen chloride (Cl)", "type": "chlorination of a saturated carbon", "heat_of_reaction_kj_per_mol": -93, "gibbs_energy_of_reaction_kj_per_mol": -93, "log10_k": 16.3}
{"reaction": "CP(CC(=O)c1cncnn1)OB(O)c1c[nH]nc1NO + methane (C) = CP(CC=O)OB(O)c1c[nH]nc1NO + Cc1cncnn1", "type": "exchange of groups with methane", "heat_of_reaction_kj_per_mol": 36, "gibbs_energy_of_reaction_kj_per_mol": 16, "log10_k": -2.8}
{"reaction": "CP(CC(=O)c1cncnn1)OB(O)c1c[nH]nc1NO + methane (C) = CC(=O)c1cncnn1 + CP(C)OB(O)c1c[nH]nc1NO", "type": "exchange of groups with methane", "heat_of_reaction_kj_per_mol": 7, "gibbs_energy_of_reaction_kj_per_mol": -11, "log10_k": 2.0}
{"reaction": "CP(CC(=O)c1cncnn1)OB(O)c1c[nH]nc1NO + chlorine (ClCl) = CP(CC(=O)c1cncnn1)OB(O)c1c(NO)n[nH]c1Cl + hydrogen chloride (Cl)", "type": "chlorination of the aromatic ring", "heat_of_reaction_kj_per_mol": -105, "gibbs_energy_of_reaction_kj_per_mol": -103, "log10_k": 18.0}
{"reaction": "CP(CC(=O)c1cncnn1)OB(O)c1c[nH]nc1NO + chlorine (ClCl) = CP(OB(O)c1c[nH]nc1NO)C(Cl)C(=O)c1cncnn1 + hydrogen chloride (Cl)", "type": "chlorination of a saturated carbon", "heat_of_reaction_kj_per_mol": -97, "gibbs_energy_of_reaction_kj_per_mol": -95, "log10_k": 16.7}
{"reaction": "CP(CC(CC=O)B(O)O)c1nnsn1 + methane (C) = CC(CC=O)B(O)O + CP(C)c1nnsn1", "type": "exchange of groups with methane", "heat_of_reaction_kj_per_mol": 13, "gibbs_energy_of_reaction_kj_per_mol": -2, "log10_k": 0.3}
{"reaction": "CP(CC(CC=O)B(O)O)c1nnsn1 + water (O) = CP(CC(CC(O)O)B(O)O)c1nnsn1", "type": "hydration of the carbonyl group", "heat_of_reaction_kj_per_mol": -10, "gibbs_energy_of_reaction_kj_per_mol": 36, "log10_k": -6.3}
{"reaction": "CP(CC(CC=O)B(O)O)c1nnsn1 + hydrogen peroxide (OO) = CP(CC(CC(=O)O)B(O)O)c1nnsn1 + water (O)", "type": "oxidation of the C(=O)-H group with hydrogen peroxide", "heat_of_reaction_kj_per_mol": -361, "gibbs_energy_of_reaction_kj_per_mol": -358, "log10_k": 62.7}
{"reaction": "CP(CC(CC=O)B(O)O)c1nnsn1 + methane (C) = formaldehyde (C=O) + CCC(CP(C)c1nnsn1)B(O)O", "type": "exchange of groups with methane", "heat_of_reaction_kj_per_mol": 62, "gibbs_energy_of_reaction_kj_per_mol": 51, "log10_k": -8.9}
{"reaction": "CP(CC(CC=O)B(O)O)c1nnsn1 + chlorine (ClCl) = O=CCC(CP(CCl)c1nnsn1)B(O)O + hydrogen chloride (Cl)", "type": "chlorination of a saturated carbon", "heat_of_reaction_kj_per_mol": -96, "gibbs_energy_of_reaction_kj_per_mol": -95, "log10_k": 16.7}
{"reaction": "CP(CC(CC=O)B(O)O)c1nnsn1 + hydrogen ([H][H]) = CP(CC(CCO)B(O)O)c1nnsn1", "type": "hydrogenation of the C=O bond", "heat_of_reaction_kj_per_mol": -46, "gibbs_energy_of_reaction_kj_per_mol": -11, "log10_k": 2.0}
{"reaction": "CP(CC(CC=O)B(O)O)c1nnsn1 + methanol (CO) = COC(O)CC(CP(C)c1nnsn1)B(O)O", "type": "addition of methanol to the carbonyl group", "heat_of_reaction_kj_per_mol": -40, "gibbs_energy_of_reaction_kj_per_mol": 12, "log10_k": -2.2}
{"reaction": "CP(CC(CC=O)B(O)O)c1nnsn1 + methylamine (CN) = CN=CCC(CP(C)c1nnsn1)B(O)O + water (O)", "type": "imine formation with methylamine", "heat_of_reaction_kj_per_mol": -13, "gibbs_energy_of_reaction_kj_per_mol": -7, "log10_k": 1.3}
{"reaction": "CP(CC(F)(F)F)c1cc(Br)nnn1 + methane (C) = CC(F)(F)F + CP(C)c1cc(Br)nnn1", "type": "exchange of groups with methane", "heat_of_reaction_kj_per_mol": -4, "gibbs_energy_of_reaction_kj_per_mol": -15, "log10_k": 2.6}
{"reaction": "CP(CC(F)(F)F)c1cc(Br)nnn1 + hydrogen chloride (Cl) = CP(CC(F)(F)F)c1cc(Cl)nnn1 + hydrogen bromide (Br)", "type": "exchange of bromine for chlorine", "heat_of_reaction_kj_per_mol": 3, "gibbs_energy_of_reaction_kj_per_mol": 2, "log10_k": -0.4}
{"reaction": "CP(CC(F)(F)F)c1cc(Br)nnn1 + chlorine (ClCl) = CP(c1cc(Br)nnn1)C(Cl)C(F)(F)F + hydrogen chloride (Cl)", "type": "chlorination of a saturated carbon", "heat_of_reaction_kj_per_mol": -99, "gibbs_energy_of_reaction_kj_per_mol": -97, "log10_k": 16.9}
{"reaction": "CP(CC(F)(F)F)c1cc(Br)nnn1 + methane (C) = CCP(C)c1cc(Br)nnn1 + fluoroform (FC(F)F)", "type": "exchange of groups with methane", "heat_of_reaction_kj_per_mol": 32, "gibbs_energy_of_reaction_kj_per_mol": 21, "log10_k": -3.7}
{"reaction": "CP(CC(F)(F)F)c1cc(Br)nnn1 + chlorine (ClCl) = CP(CC(F)(F)F)c1nnnc(Br)c1Cl + hydrogen chloride (Cl)", "type": "chlorination of the aromatic ring", "heat_of_reaction_kj_per_mol": -108, "gibbs_energy_of_reaction_kj_per_mol": -104, "log10_k": 18.2}
{"reaction": "CP(CC(F)(F)F)c1cc(Br)nnn1 + nitric acid (O[N+](=O)[O-]) = CP(CC(F)(F)F)c1nnnc(Br)c1[N+](=O)[O-] + water (O)", "type": "nitration of the aromatic ring with nitric acid", "heat_of_reaction_kj_per_mol": -76, "gibbs_energy_of_reaction_kj_per_mol": -71, "log10_k": 12.4}
{"reaction": "CP(CC(F)(F)F)c1cc(Br)nnn1 + chlorine (ClCl) = FC(F)(F)CP(CCl)c1cc(Br)nnn1 + hydrogen chloride (Cl)", "type": "chlorination of a saturated carbon", "heat_of_reaction_kj_per_mol": -106, "gibbs_energy_of_reaction_kj_per_mol": -104, "log10_k": 18.3}
{"reaction": "CP(CC(F)F)C1(O)CCSS1 + chlorine (ClCl) = CP(CC(F)F)C1(O)SSCC1Cl + hydrogen chloride (Cl)", "type": "chlorination of a saturated carbon", "heat_of_reaction_kj_per_mol": -112, "gibbs_energy_of_reaction_kj_per_mol": -107, "log10_k": 18.8}
{"reaction": "CP(CC(F)F)C1(O)CCSS1 = CP(CC(F)F)C1=CCSS1 + water (O)", "type": "loss of water", "heat_of_reaction_kj_per_mol": 32, "gibbs_energy_of_reaction_kj_per_mol": -16, "log10_k": 2.8}
{"reaction": "CP(CC(F)F)C1(O)CCSS1 + hydrogen ([H][H]) = CP(CC(F)F)C(O)(S)CCS", "type": "cleavage of the disulfide with hydrogen", "heat_of_reaction_kj_per_mol": -40, "gibbs_energy_of_reaction_kj_per_mol": -10, "log10_k": 1.7}
{"reaction": "CP(CC(F)F)C1(O)CCSS1 + chlorine (ClCl) = OC1(P(CCl)CC(F)F)CCSS1 + hydrogen chloride (Cl)", "type": "chlorination of a saturated carbon", "heat_of_reaction_kj_per_mol": -102, "gibbs_energy_of_reaction_kj_per_mol": -98, "log10_k": 17.2}
{"reaction": "CP(CC(F)F)C1(O)CCSS1 + methane (C) = CCP(C)C1(O)CCSS1 + FCF", "type": "exchange of groups with methane", "heat_of_reaction_kj_per_mol": 40, "gibbs_energy_of_reaction_kj_per_mol": 31, "log10_k": -5.4}
{"reaction": "CP(CC(F)F)C1(O)CCSS1 + methane (C) = CC(F)F + CP(C)C1(O)CCSS1", "type": "exchange of groups with methane", "heat_of_reaction_kj_per_mol": 2, "gibbs_energy_of_reaction_kj_per_mol": -9, "log10_k": 1.5}
{"reaction": "CP(CC(N)=O)c1snnc1OCC(C)(C)C + methane (C) = neopentane (CC(C)(C)C) + COc1nnsc1P(C)CC(N)=O", "type": "exchange of groups with methane", "heat_of_reaction_kj_per_mol": 28, "gibbs_energy_of_reaction_kj_per_mol": 22, "log10_k": -3.9}
{"reaction": "CP(CC(N)=O)c1snnc1OCC(C)(C)C + chlorine (ClCl) = CC(C)(C)COc1nnsc1P(CCl)CC(N)=O + hydrogen chloride (Cl)", "type": "chlorination of a saturated carbon", "heat_of_reaction_kj_per_mol": -99, "gibbs_energy_of_reaction_kj_per_mol": -95, "log10_k": 16.7}
{"reaction": "CP(CC(N)=O)c1snnc1OCC(C)(C)C + water (O) = CP(CC(=O)O)c1snnc1OCC(C)(C)C + ammonia (N)", "type": "hydrolysis of the C(=O)-N bond", "heat_of_reaction_kj_per_mol": 12, "gibbs_energy_of_reaction_kj_per_mol": 10, "log10_k": -1.8}
{"reaction": "CP(CC(N)=O)c1snnc1OCC(C)(C)C + chlorine (ClCl) = CP(CC(N)=O)c1snnc1OC(Cl)C(C)(C)C + hydrogen chloride (Cl)", "type": "chlorination of a saturated carbon", "heat_of_reaction_kj_per_mol": -127, "gibbs_energy_of_reaction_kj_per_mol": -121, "log10_k": 21.3}
{"reaction": "CP(CC(N)=O)c1snnc1OCC(C)(C)C + methane (C) = CCP(C)c1snnc1OCC(C)(C)C + formamide (NC=O)", "type": "exchange of groups with methane", "heat_of_reaction_kj_per_mol": 50, "gibbs_energy_of_reaction_kj_per_mol": 36, "log10_k": -6.3}
{"reaction": "CP(CC=NO)c1ncsn1 + chlorine (ClCl) = CP(c1ncsn1)C(Cl)C=NO + hydrogen chloride (Cl)", "type": "chlorination of a saturated carbon", "heat_of_reaction_kj_per_mol": -105, "gibbs_energy_of_reaction_kj_per_mol": -103, "log10_k": 18.1}
{"reaction": "CP(CC=NO)c1ncsn1 + nitric acid (O[N+](=O)[O-]) = CP(CC=NO)c1nsc([N+](=O)[O-])n1 + water (O)", "type": "nitration of the aromatic ring with nitric acid", "heat_of_reaction_kj_per_mol": -86, "gibbs_energy_of_reaction_kj_per_mol": -80, "log10_k": 14.0}
{"reaction": "CP(CC=NO)c1ncsn1 + methane (C) = CC=NO + CP(C)c1ncsn1", "type": "exchange of groups with methane", "heat_of_reaction_kj_per_mol": 14, "gibbs_energy_of_reaction_kj_per_mol": 2, "log10_k": -0.3}
{"reaction": "CP(CC=NO)c1ncsn1 + chlorine (ClCl) = CP(CC=NO)c1nsc(Cl)n1 + hydrogen chloride (Cl)", "type": "chlorination of the aromatic ring", "heat_of_reaction_kj_per_mol": -111, "gibbs_energy_of_reaction_kj_per_mol": -108, "log10_k": 18.9}
{"reaction": "CP(CC=NO)c1ncsn1 + hydrogen ([H][H]) = CP(CCNO)c1ncsn1", "type": "hydrogenation of the C=N bond", "heat_of_reaction_kj_per_mol": -51, "gibbs_energy_of_reaction_kj_per_mol": -14, "log10_k": 2.5}
{"reaction": "CP(CC=NO)c1ncsn1 + methane (C) = C=NO + CCP(C)c1ncsn1", "type": "exchange of groups with methane", "heat_of_reaction_kj_per_mol": 37, "gibbs_energy_of_reaction_kj_per_mol": 27, "log10_k": -4.7}
{"reaction": "CP(CC=NO)c1ncsn1 + chlorine (ClCl) = ON=CCP(CCl)c1ncsn1 + hydrogen chloride (Cl)", "type": "chlorination of a saturated carbon", "heat_of_reaction_kj_per_mol": -103, "gibbs_energy_of_reaction_kj_per_mol": -101, "log10_k": 17.6}
{"reaction": "CP(CCCC1CCCN1C#N)C(NO)OC(=O)c1ncsn1 + methane (C) = CC1CCCN1C#N + CCCP(C)C(NO)OC(=O)c1ncsn1", "type": "exchange of groups with methane", "heat_of_reaction_kj_per_mol": 27, "gibbs_energy_of_reaction_kj_per_mol": 4, "log10_k": -0.6}
{"reaction": "CP(CCCC1CCCN1C#N)C(NO)OC(=O)c1ncsn1 + chlorine (ClCl) = CP(CCCC1(Cl)CCCN1C#N)C(NO)OC(=O)c1ncsn1 + hydrogen chloride (Cl)", "type": "chlorination of a saturated carbon", "heat_of_reaction_kj_per_mol": -125, "gibbs_energy_of_reaction_kj_per_mol": -127, "log10_k": 22.2}
{"reaction": "CP(CCCC1CCCN1C#N)C(NO)OC(=O)c1ncsn1 + chlorine (ClCl) = CP(CCCC1CCCN1C#N)C(NO)OC(=O)c1nsc(Cl)n1 + hydrogen chloride (Cl)", "type": "chlorination of the aromatic ring", "heat_of_reaction_kj_per_mol": -101, "gibbs_energy_of_reaction_kj_per_mol": -103, "log10_k": 18.0}
{"reaction": "CP(CCCC1CCCN1C#N)C(NO)OC(=O)c1ncsn1 + water (O) = CP(CCCC1CCCN1C#N)C(O)NO + O=C(O)c1ncsn1", "type": "hydrolysis of the C(=O)-O bond", "heat_of_reaction_kj_per_mol": 21, "gibbs_energy_of_reaction_kj_per_mol": 0, "log10_k": -0.1}
{"reaction": "CP(CCCC1CCCN1C#N)C(NO)OC(=O)c1ncsn1 + water (O) = CP(CCCC1CCCN1C(N)=O)C(NO)OC(=O)c1ncsn1", "type": "addition of water to the C≡N bond", "heat_of_reaction_kj_per_mol": -114, "gibbs_energy_of_reaction_kj_per_mol": -72, "log10_k": 12.5}
{"reaction": "CP(CCCC1CCCN1C#N)C(NO)OC(=O)c1ncsn1 + nitric acid (O[N+](=O)[O-]) = CP(CCCC1CCCN1C#N)C(NO)OC(=O)c1nsc([N+](=O)[O-])n1 + water (O)", "type": "nitration of the aromatic ring with nitric acid", "heat_of_reaction_kj_per_mol": -84, "gibbs_energy_of_reaction_kj_per_mol": -78, "log10_k": 13.7}
{"reaction": "CP(CCCC1CCCN1C#N)C(NO)OC(=O)c1ncsn1 + methane (C) = CCC1CCCN1C#N + CCP(C)C(NO)OC(=O)c1ncsn1", "type": "exchange of groups with methane", "heat_of_reaction_kj_per_mol": 23, "gibbs_energy_of_reaction_kj_per_mol": -2, "log10_k": 0.3}
{"reaction": "CP(CCCC1CCCN1C#N)C(NO)OC(=O)c1ncsn1 + chlorine (ClCl) = CP(C(Cl)CCC1CCCN1C#N)C(NO)OC(=O)c1ncsn1 + hydrogen chloride (Cl)", "type": "chlorination of a saturated carbon", "heat_of_reaction_kj_per_mol": -110, "gibbs_energy_of_reaction_kj_per_mol": -113, "log10_k": 19.7}